## Electron affinities of radicals, computed (isolated molecules, 298.15 K, machine-learned potential, ±0.03 eV)

radical: anion; electron affinity (eV)
[NH]CCC(CN)c1ccc([N+](=O)[O-])cc1: [NH-]CCC(CN)c1ccc([N+](=O)[O-])cc1; 1.427
[NH]CC(CCN)c1ccc([N+](=O)[O-])cc1: [NH-]CC(CCN)c1ccc([N+](=O)[O-])cc1; 1.598
[NH]CCCc1ccco1: [NH-]CCCc1ccco1; 0.866